**Conformers, computed (gas phase, atoms numbered as in the SMILES, hydrogens last, ±0.4 kJ/mol)**

CN(C)c1ncnc2c1[C@](F)([Si](C)(C)C)CS2:

| conformer | shape | energy above the lowest (kJ/mol) |
| --- | --- | --- |
| 1 | C1-N2-C4-N5 -16°; C9-C10-Si12-C13 86° | 0.00 |
| 2 | C1-N2-C4-N5 140°; C9-C10-Si12-C13 -36° | 0.28 |

CS[C@H]1C[C@H](F)[C@H](S(C)(=O)=O)[C@@H](NC(C)=O)[C@@H]1B(O)O:

| conformer | shape | energy above the lowest (kJ/mol) |
| --- | --- | --- |
| 1 | C1-S2-C3-C4 -71°; C5-C7-S8-C9 33°; C7-C12-N13-C14 -126°; C12-N13-C14-C15 162°; C12-C17-B18-O19 -36°; S2 on C3 equatorial; F6 on C5 axial; S8 on C7 equatorial; N13 on C12 equatorial; B18 on C17 equatorial; hydrogen bond O19-H···O16 1.83 Å | 0.00 |
| 2 | C1-S2-C3-C4 73°; C5-C7-S8-C9 -74°; C7-C12-N13-C14 52°; C12-N13-C14-C15 -165°; C12-C17-B18-O19 122°; S2 on C3 equatorial; F6 on C5 axial; S8 on C7 equatorial; N13 on C12 equatorial; B18 on C17 equatorial | 14.03 |
| 3 | C1-S2-C3-C4 -56°; C5-C7-S8-C9 30°; C7-C12-N13-C14 -119°; C12-N13-C14-C15 160°; C12-C17-B18-O19 170°; S2 on C3 equatorial; F6 on C5 axial; S8 on C7 equatorial; N13 on C12 equatorial; B18 on C17 equatorial; hydrogen bond O20-H···O16 1.76 Å | 16.66 |
| 4 | C1-S2-C3-C4 63°; C5-C7-S8-C9 74°; C7-C12-N13-C14 -162°; C12-N13-C14-C15 -168°; C12-C17-B18-O19 64°; S2 on C3 axial; F6 on C5 equatorial; S8 on C7 axial; N13 on C12 axial; B18 on C17 axial; hydrogen bond O19-H···O16 2.22 Å | 31.47 |
| 5 | C1-S2-C3-C4 -177°; C5-C7-S8-C9 179°; C7-C12-N13-C14 -137°; C12-N13-C14-C15 22°; C12-C17-B18-O19 -148°; S2 on C3 axial; F6 on C5 equatorial; S8 on C7 axial; N13 on C12 axial; B18 on C17 axial | 44.68 |

CS[C@H]1C[C@H](F)[C@@H](S(C)(=O)=O)[C@@H](NC(C)=O)[C@H]1B(O)O:

| conformer | shape | energy above the lowest (kJ/mol) |
| --- | --- | --- |
| 1 | C1-S2-C3-C4 81°; C5-C7-S8-C9 165°; C7-C12-N13-C14 -161°; C12-N13-C14-C15 176°; C12-C17-B18-O19 112°; S2 on C3 axial; F6 on C5 equatorial; S8 on C7 equatorial; N13 on C12 axial; B18 on C17 equatorial; hydrogen bond N13-H···O11 2.14 Å | 0.00 |
| 2 | C1-S2-C3-C4 90°; C5-C7-S8-C9 -63°; C7-C12-N13-C14 -61°; C12-N13-C14-C15 168°; C12-C17-B18-O19 -47°; S2 on C3 equatorial; F6 on C5 axial; S8 on C7 axial; N13 on C12 equatorial; B18 on C17 axial; hydrogen bond N13-H···O19 2.06 Å | 17.87 |
| 3 | C1-S2-C3-C4 153°; C5-C7-S8-C9 -115°; C7-C12-N13-C14 -72°; C12-N13-C14-C15 170°; C12-C17-B18-O19 -83°; S2 on C3 equatorial; F6 on C5 axial; S8 on C7 axial; N13 on C12 equatorial; B18 on C17 axial; hydrogen bond N13-H···O11 2.19 Å | 18.00 |
| 4 | C1-S2-C3-C4 92°; C5-C7-S8-C9 -68°; C7-C12-N13-C14 -147°; C12-N13-C14-C15 -171°; C12-C17-B18-O19 -45°; S2 on C3 equatorial; F6 on C5 axial; S8 on C7 axial; N13 on C12 equatorial; B18 on C17 axial; hydrogen bond N13-H···O11 2.13 Å | 23.10 |
| 5 | C1-S2-C3-C4 89°; C5-C7-S8-C9 -66°; C7-C12-N13-C14 -91°; C12-N13-C14-C15 -8°; C12-C17-B18-O19 -44°; S2 on C3 equatorial; F6 on C5 axial; S8 on C7 axial; N13 on C12 equatorial; B18 on C17 axial; hydrogen bond N13-H···O19 2.20 Å | 44.85 |

CP(C)CS(=O)(=O)c1cncnn1:

| conformer | shape | energy above the lowest (kJ/mol) |
| --- | --- | --- |
| 1 | C1-P2-C4-S5 87°; P2-C4-S5-O6 -49°; C4-S5-C8-C9 -133° | 0.00 |
| 2 | C1-P2-C4-S5 -33°; P2-C4-S5-O6 -56°; C4-S5-C8-C9 -134° | 3.52 |
| 3 | C1-P2-C4-S5 40°; P2-C4-S5-O6 36°; C4-S5-C8-C9 147° | 5.88 |
| 4 | C1-P2-C4-S5 86°; P2-C4-S5-O6 69°; C4-S5-C8-C9 141° | 8.50 |

CC(=O)Oc1cnc(Cc2ccccc2)nc1:

| conformer | shape | energy above the lowest (kJ/mol) |
| --- | --- | --- |
| 1 | C1-C2-O4-C5 -179°; C2-O4-C5-C6 -59°; N7-C8-C9-C10 -88°; C8-C9-C10-C11 -90° | 0.00 |
| 2 | C1-C2-O4-C5 -179°; C2-O4-C5-C6 -124°; N7-C8-C9-C10 -86°; C8-C9-C10-C11 -96° | 0.26 |
| 3 | C1-C2-O4-C5 178°; C2-O4-C5-C6 125°; N7-C8-C9-C10 -94°; C8-C9-C10-C11 -85° | 0.54 |
| 4 | C1-C2-O4-C5 -178°; C2-O4-C5-C6 -58°; N7-C8-C9-C10 94°; C8-C9-C10-C11 -67° | 0.89 |

Cc1ccc(C(O)(O)CC(C)C)cc1:

| conformer | shape | energy above the lowest (kJ/mol) |
| --- | --- | --- |
| 1 | C4-C5-C6-O7 166°; C5-C6-O7-H20 178°; C5-C6-O8-H21 57°; C5-C6-C9-C10 -51°; C6-C9-C10-C11 171° | 0.00 |
| 2 | C4-C5-C6-O7 -144°; C5-C6-O7-H20 -176°; C5-C6-O8-H21 -59°; C5-C6-C9-C10 -53°; C6-C9-C10-C11 167° | 1.54 |
| 3 | C4-C5-C6-O7 143°; C5-C6-O7-H20 177°; C5-C6-O8-H21 58°; C5-C6-C9-C10 57°; C6-C9-C10-C11 146° | 1.93 |
| 4 | C4-C5-C6-O7 -41°; C5-C6-O7-H20 -54°; C5-C6-O8-H21 -179°; C5-C6-C9-C10 168°; C6-C9-C10-C11 66° | 4.45 |
| 5 | C4-C5-C6-O7 42°; C5-C6-O7-H20 37°; C5-C6-O8-H21 -59°; C5-C6-C9-C10 -61°; C6-C9-C10-C11 89° | 9.50 |